# Computed vibrations (isolated molecules, harmonic)

## C#C/C=C\C=N/CC#N, C7H6N2

Vibrational wavenumbers, cm⁻¹: 35, 61, 116, 159, 230, 246, 330, 344, 373, 491, 566, 635, 649, 660, 710, 780, 902, 934, 978, 993, 995, 1021, 1133, 1248, 1257, 1353, 1380, 1443, 1500, 1620, 1678, 2156, 2295, 3046, 3120, 3141, 3180, 3207, 3458
Zero-point energy: 289.7 kJ/mol
Entropy at 298.15 K (vibrations below 60 cm^-1 counted as 60): 397.6 J/(mol K)
Rotational constants (GHz): 4.104, 0.783, 0.704

## C#C/C=C\C=N/CCl, C6H6ClN

Vibrational wavenumbers, cm⁻¹: 38, 78, 117, 193, 241, 275, 343, 407, 558, 590, 646, 657, 704, 734, 795, 927, 968, 991, 999, 1016, 1135, 1224, 1248, 1322, 1383, 1442, 1520, 1618, 1674, 2155, 3071, 3139, 3168, 3179, 3213, 3460
Zero-point energy: 270.5 kJ/mol
Entropy at 298.15 K (vibrations below 60 cm^-1 counted as 60): 386.0 J/(mol K)
Rotational constants (GHz): 4.787, 0.723, 0.666

## C#C/C=C/C=N/COC, C7H9NO

Vibrational wavenumbers, cm⁻¹: 65, 88, 112, 130, 148, 204, 251, 286, 340, 416, 435, 470, 540, 630, 655, 695, 847, 942, 981, 989, 998, 1050, 1088, 1156, 1186, 1188, 1230, 1262, 1317, 1333, 1368, 1410, 1476, 1496, 1503, 1520, 1651, 1691, 2157, 3011, 3024, 3068, 3072, 3095, 3146, 3160, 3198, 3462
Zero-point energy: 380.1 kJ/mol
Entropy at 298.15 K (vibrations below 60 cm^-1 counted as 60): 412.7 J/(mol K)
Rotational constants (GHz): 5.618, 0.558, 0.523

## C#C/C=C\C=N/COC, C7H9NO

Vibrational wavenumbers, cm⁻¹: 35, 56, 94, 143, 163, 210, 245, 314, 351, 390, 493, 556, 600, 642, 656, 739, 774, 924, 938, 970, 985, 995, 1088, 1128, 1180, 1186, 1232, 1247, 1333, 1382, 1411, 1442, 1471, 1490, 1497, 1524, 1621, 1676, 2156, 2959, 3003, 3076, 3088, 3131, 3150, 3178, 3205, 3461
Zero-point energy: 380.3 kJ/mol
Entropy at 298.15 K (vibrations below 60 cm^-1 counted as 60): 413.3 J/(mol K)
Rotational constants (GHz): 6.173, 0.582, 0.547